**Bond dissociation enthalpy by substituent, calculated (gas phase, 298.15 K, ±1.9 kJ/mol)**

substituent: molecule; product; bond dissociation enthalpy (kJ/mol)
vinyl: C=CCOCS; [CH2]C=C + [O]CS; 295
ethynyl: C#CCOCS; C#C[CH2] + [O]CS; 304
phenyl: SCOCc1ccccc1; [O]CS + [CH2]c1ccccc1; 308
cyano: N#CCOCS; [CH2]C#N + [O]CS; 315
formyl: O=CCOCS; [CH2]C=O + [O]CS; 321
acetyl: CC(=O)COCS; [CH2]C(C)=O + [O]CS; 328
methylthio: CSCOCS; [CH2]SC + [O]CS; 334
carboxy: O=C(O)COCS; [CH2]C(=O)O + [O]CS; 334
methoxycarbonyl: COC(=O)COCS; [CH2]C(=O)OC + [O]CS; 335
mercapto: SCOCS; [CH2]S + [O]CS; 338
dimethylamino: CN(C)COCS; [CH2]N(C)C + [O]CS; 341
carbamoyl: NC(=O)COCS; [CH2]C(N)=O + [O]CS; 346
cyclopropyl: SCOCC1CC1; [O]CS + [CH2]C1CC1; 349
amino: NCOCS; [CH2]N + [O]CS; 351
H: COCS; [CH3] + [O]CS; 351
methylsulfinyl: CS(=O)COCS; [CH2]S(C)=O + [O]CS; 355
trifluoromethyl: FC(F)(F)COCS; [CH2]C(F)(F)F + [O]CS; 356
difluoromethyl: FC(F)COCS; [CH2]C(F)F + [O]CS; 359
methyl: CCOCS; [CH2]C + [O]CS; 360
ethyl: CCCOCS; [CH2]CC + [O]CS; 360
chloro: SCOCCl; [O]CS + [CH2]Cl; 361
nitro: O=[N+]([O-])COCS; [CH2][N+](=O)[O-] + [O]CS; 362
isopropyl: CC(C)COCS; [CH2]C(C)C + [O]CS; 363
benzyl: SCOCCc1ccccc1; [O]CS + [CH2]Cc1ccccc1; 363
bromo: SCOCBr; [O]CS + [CH2]Br; 364
methylsulfonyl: CS(=O)(=O)COCS; [CH2]S(C)(=O)=O + [O]CS; 364
aminomethyl: NCCOCS; [CH2]CN + [O]CS; 365
tert-butyl: CC(C)(C)COCS; [CH2]C(C)(C)C + [O]CS; 365
hydroxymethyl: OCCOCS; [CH2]CO + [O]CS; 366
methoxy: COCOCS; [CH2]OC + [O]CS; 372
phenoxy: SCOCOc1ccccc1; [O]CS + [CH2]Oc1ccccc1; 374
hydroxy: OCOCS; [CH2]O + [O]CS; 374
acetoxy: CC(=O)OCOCS; [CH2]OC(C)=O + [O]CS; 375
fluoro: FCOCS; [CH2]F + [O]CS; 392

mercapto: NC(=O)CNC(=O)NCS; NC(=O)C[N]C(=O)NCS + [H]; 424
methyl: CCNC(=O)NCC(N)=O; CCNC(=O)[N]CC(N)=O + [H]; 425
tert-butyl: CC(C)(C)CNC(=O)NCC(N)=O; CC(C)(C)CNC(=O)[N]CC(N)=O + [H]; 426
ethyl: CCCNC(=O)NCC(N)=O; CCCNC(=O)[N]CC(N)=O + [H]; 426
H: CNC(=O)NCC(N)=O; CNC(=O)[N]CC(N)=O + [H]; 427
isopropyl: CC(C)CNC(=O)NCC(N)=O; CC(C)CNC(=O)[N]CC(N)=O + [H]; 427
hydroxymethyl: NC(=O)CNC(=O)NCCO; NC(=O)C[N]C(=O)NCCO + [H]; 428
cyclopropyl: NC(=O)CNC(=O)NCC1CC1; NC(=O)C[N]C(=O)NCC1CC1 + [H]; 429
ethynyl: C#CCNC(=O)NCC(N)=O; C#CCNC(=O)[N]CC(N)=O + [H]; 429
phenyl: NC(=O)CNC(=O)NCc1ccccc1; NC(=O)C[N]C(=O)NCc1ccccc1 + [H]; 430
methylthio: CSCNC(=O)NCC(N)=O; CSCNC(=O)[N]CC(N)=O + [H]; 430
vinyl: C=CCNC(=O)NCC(N)=O; C=CCNC(=O)[N]CC(N)=O + [H]; 430
methoxycarbonyl: COC(=O)CNC(=O)NCC(N)=O; COC(=O)CNC(=O)[N]CC(N)=O + [H]; 431
aminomethyl: NCCNC(=O)NCC(N)=O; NCCNC(=O)[N]CC(N)=O + [H]; 432
methoxy: COCNC(=O)NCC(N)=O; COCNC(=O)[N]CC(N)=O + [H]; 432
acetyl: CC(=O)CNC(=O)NCC(N)=O; CC(=O)CNC(=O)[N]CC(N)=O + [H]; 432
amino: NCNC(=O)NCC(N)=O; NCNC(=O)[N]CC(N)=O + [H]; 432
carboxy: NC(=O)CNC(=O)NCC(=O)O; NC(=O)C[N]C(=O)NCC(=O)O + [H]; 432
trifluoromethyl: NC(=O)CNC(=O)NCC(F)(F)F; NC(=O)C[N]C(=O)NCC(F)(F)F + [H]; 432
carbamoyl: NC(=O)CNC(=O)NCC(N)=O; NC(=O)C[N]C(=O)NCC(N)=O + [H]; 432
formyl: NC(=O)CNC(=O)NCC=O; NC(=O)C[N]C(=O)NCC=O + [H]; 432
cyano: N#CCNC(=O)NCC(N)=O; N#CCNC(=O)[N]CC(N)=O + [H]; 434
bromo: NC(=O)CNC(=O)NCBr; NC(=O)C[N]C(=O)NCBr + [H]; 434
benzyl: NC(=O)CNC(=O)NCCc1ccccc1; NC(=O)C[N]C(=O)NCCc1ccccc1 + [H]; 434
chloro: NC(=O)CNC(=O)NCCl; NC(=O)C[N]C(=O)NCCl + [H]; 434
acetoxy: CC(=O)OCNC(=O)NCC(N)=O; CC(=O)OCNC(=O)[N]CC(N)=O + [H]; 436
fluoro: NC(=O)CNC(=O)NCF; NC(=O)C[N]C(=O)NCF + [H]; 436
acetamido: CC(=O)NCNC(=O)NCC(N)=O; CC(=O)NCNC(=O)[N]CC(N)=O + [H]; 437
hydroxy: NC(=O)CNC(=O)NCO; NC(=O)C[N]C(=O)NCO + [H]; 437
methylsulfonyl: CS(=O)(=O)CNC(=O)NCC(N)=O; CS(=O)(=O)CNC(=O)[N]CC(N)=O + [H]; 438
dimethylamino: CN(C)CNC(=O)NCC(N)=O; CN(C)CNC(=O)[N]CC(N)=O + [H]; 440
nitro: NC(=O)CNC(=O)NC[N+](=O)[O-]; NC(=O)C[N]C(=O)NC[N+](=O)[O-] + [H]; 440

H: C=CCOC=C; [CH2]C=C + C=C[O]; 211
oxiranyl: C=COCC(=C)C1CO1; C=C[O] + [CH2]C(=C)C1CO1; 214
methylthio: C=COCC(=C)SC; C=C[O] + [CH2]C(=C)SC; 214
4-fluorophenyl: C=COCC(=C)c1ccc(F)cc1; C=C[O] + [CH2]C(=C)c1ccc(F)cc1; 214
4-cyanophenyl: C=COCC(=C)c1ccc(C#N)cc1; C=C[O] + [CH2]C(=C)c1ccc(C#N)cc1; 214
4-aminophenyl: C=COCC(=C)c1ccc(N)cc1; C=C[O] + [CH2]C(=C)c1ccc(N)cc1; 215
4-methoxyphenyl: C=COCC(=C)c1ccc(OC)cc1; C=C[O] + [CH2]C(=C)c1ccc(OC)cc1; 215
methylsulfinyl: C=COCC(=C)S(C)=O; C=C[O] + [CH2]C(=C)S(C)=O; 215
tert-butyl: C=COCC(=C)C(C)(C)C; C=C[O] + [CH2]C(=C)C(C)(C)C; 215
nitro: C=COCC(=C)[N+](=O)[O-]; C=C[O] + [CH2]C(=C)[N+](=O)[O-]; 216
chloro: C=COCC(=C)Cl; C=C[O] + [CH2]C(=C)Cl; 216
2-thienyl: C=COCC(=C)c1cccs1; C=C[O] + [CH2]C(=C)c1cccs1; 216
bromo: C=COCC(=C)Br; C=C[O] + [CH2]C(=C)Br; 216
trifluoromethoxy: C=COCC(=C)OC(F)(F)F; C=C[O] + [CH2]C(=C)OC(F)(F)F; 217
isopropyl: C=COCC(=C)C(C)C; C=C[O] + [CH2]C(=C)C(C)C; 217
acetoxy: C=COCC(=C)OC(C)=O; C=C[O] + [CH2]C(=C)OC(C)=O; 217
methylsulfonyl: C=COCC(=C)S(C)(=O)=O; C=C[O] + [CH2]C(=C)S(C)(=O)=O; 218
methoxymethyl: C=COCC(=C)COC; C=C[O] + [CH2]C(=C)COC; 218
fluoromethyl: C=COCC(=C)CF; C=C[O] + [CH2]C(=C)CF; 218
dimethylphosphino: C=COCC(=C)P(C)C; C=C[O] + [CH2]C(=C)P(C)C; 218
2-hydroxyethyl: C=COCC(=C)CCO; C=C[O] + [CH2]C(=C)CCO; 218
methyl: C=COCC(=C)C; C=C[O] + [CH2]C(=C)C; 219
ethynyl: C#CC(=C)COC=C; C#CC([CH2])=C + C=C[O]; 219
silyl: C=COCC(=C)[SiH3]; C=C[O] + [CH2]C(=C)[SiH3]; 219
hydroxymethyl: C=COCC(=C)CO; C=C[O] + [CH2]C(=C)CO; 219
methoxycarbonyl: C=COCC(=C)C(=O)OC; C=C[O] + [CH2]C(=C)C(=O)OC; 219
carboxy: C=COCC(=C)C(=O)O; C=C[O] + [CH2]C(=C)C(=O)O; 219
propynyl: C=COCC(=C)C#CC; C=C[O] + [CH2]C(=C)C#CC; 220
phenoxy: C=COCC(=C)Oc1ccccc1; C=C[O] + [CH2]C(=C)Oc1ccccc1; 220
propargyl: C#CCC(=C)COC=C; C#CCC([CH2])=C + C=C[O]; 220
2-furyl: C=COCC(=C)c1ccco1; C=C[O] + [CH2]C(=C)c1ccco1; 220
trimethylsilyl: C=COCC(=C)[Si](C)(C)C; C=C[O] + [CH2]C(=C)[Si](C)(C)C; 221
mercapto: C=COCC(=C)S; C=C[O] + [CH2]C(=C)S; 221
carbamoyl: C=COCC(=C)C(N)=O; C=C[O] + [CH2]C(=C)C(N)=O; 222
carboxymethyl: C=COCC(=C)CC(=O)O; C=C[O] + [CH2]C(=C)CC(=O)O; 222
formyl: C=COCC(=C)C=O; C=C[O] + [CH2]C(=C)C=O; 223
vinyl: C=COCC(=C)C=C; C=C[O] + [CH2]C(=C)C=C; 224
benzyl: C=COCC(=C)Cc1ccccc1; C=C[O] + [CH2]C(=C)Cc1ccccc1; 224
acetamido: C=COCC(=C)NC(C)=O; C=C[O] + [CH2]C(=C)NC(C)=O; 224
dihydroxyboryl: C=COCC(=C)B(O)O; C=C[O] + [CH2]C(=C)B(O)O; 227